Computed reaction energies (gas phase, 298.15 K, machine-learned potential, ±0.02 eV)

reaction: heat of reaction (eV) | Gibbs energy of reaction (eV)
FC(F)(F)CS + chlorine (ClCl) ⇌ FC(F)(F)C(S)Cl + hydrogen chloride (Cl): -0.998 | -0.966
FC(F)(F)CS + methane (C) ⇌ CCS + fluoroform (FC(F)F): 0.306 | 0.232
FC(F)(F)CS + methane (C) ⇌ CC(F)(F)F + methanethiol (CS): -0.015 | -0.075
O=CCP + methylamine (CN) ⇌ CN=CCP + water (O): -0.203 | -0.148
O=CCP + methane (C) ⇌ formaldehyde (C=O) + CCP: 0.502 | 0.460
O=CCP + chlorine (ClCl) ⇌ O=CC(P)Cl + hydrogen chloride (Cl): -1.111 | -1.092
O=CCP + hydrogen cyanide (C#N) ⇌ N#CC(O)CP: -0.515 | -0.039
O=CCP + water (O) ⇌ OC(O)CP: -0.268 | 0.235
O=CCP + methanol (CO) ⇌ COC(O)CP: -0.491 | 0.074
O=CCP + hydrogen peroxide (OO) ⇌ O=C(O)CP + water (O): -3.805 | -3.749
O=CCP + methane (C) ⇌ acetaldehyde (CC=O) + methylphosphine (CP): 0.117 | 0.034
N#Cc1cncnc1N + nitric acid (O[N+](=O)[O-]) ⇌ N#Cc1cnc([N+](=O)[O-])nc1N + water (O): -1.011 | -0.940
N#Cc1cncnc1N + methane (C) ⇌ hydrogen cyanide (C#N) + Cc1cncnc1N: 0.363 | 0.373
N#Cc1cncnc1N + water (O) ⇌ NC(=O)c1cncnc1N: -0.900 | -0.375
N#Cc1cncnc1N + chlorine (ClCl) ⇌ N#Cc1c(N)ncnc1Cl + hydrogen chloride (Cl): -1.278 | -1.243
N#Cc1cncnc1N + nitric acid (O[N+](=O)[O-]) ⇌ N#Cc1c(N)ncnc1[N+](=O)[O-] + water (O): -0.963 | -0.885
N#Cc1cncnc1N + chlorine (ClCl) ⇌ N#Cc1cnc(Cl)nc1N + hydrogen chloride (Cl): -1.289 | -1.255
O=C(OCF)C(O)F ⇌ O=C(F)C(=O)OCF + hydrogen ([H][H]): 0.738 | 0.355
O=C(OCF)C(O)F + chlorine (ClCl) ⇌ O=C(OCF)C(O)(F)Cl + hydrogen chloride (Cl): -1.193 | -1.159
O=C(OCF)C(O)F + water (O) ⇌ O=C(O)C(O)F + OCF: -0.025 | -0.073
O=C(OCF)C(O)F + chlorine (ClCl) ⇌ O=C(OC(F)Cl)C(O)F + hydrogen chloride (Cl): -1.189 | -1.160
O=C(OCF)C(O)F + methane (C) ⇌ CC(=O)OCF + OCF: 0.039 | -0.074
O=C(OCF)C(O)F + methane (C) ⇌ CC(O)F + O=COCF: 0.095 | 0.010
N#Cc1cnc(F)nc1 + methane (C) ⇌ hydrogen cyanide (C#N) + Cc1cnc(F)nc1: 0.211 | 0.147
N#Cc1cnc(F)nc1 + water (O) ⇌ NC(=O)c1cnc(F)nc1: -0.847 | -0.378
N#Cc1cnc(F)nc1 + nitric acid (O[N+](=O)[O-]) ⇌ N#Cc1cnc(F)nc1[N+](=O)[O-] + water (O): -0.822 | -0.786
N#Cc1cnc(F)nc1 + chlorine (ClCl) ⇌ N#Cc1cnc(F)nc1Cl + hydrogen chloride (Cl): -1.226 | -1.220
CCC(=O)COC(C)=O + methane (C) ⇌ CC(=O)OCC=O + propane (CCC): 0.474 | 0.414
CCC(=O)COC(C)=O + chlorine (ClCl) ⇌ CC(=O)OCC(=O)C(C)Cl + hydrogen chloride (Cl): -1.229 | -1.181
CCC(=O)COC(C)=O + water (O) ⇌ CCC(O)(O)COC(C)=O: -0.298 | 0.230
CCC(=O)COC(C)=O + chlorine (ClCl) ⇌ CCC(=O)COC(=O)CCl + hydrogen chloride (Cl): -0.993 | -0.948
CCC(=O)COC(C)=O + methanol (CO) ⇌ CCC(O)(COC(C)=O)OC: -0.463 | 0.144
CCC(=O)COC(C)=O + methylamine (CN) ⇌ CCC(COC(C)=O)=NC + water (O): 0.059 | 0.095
CCC(=O)COC(C)=O + hydrogen ([H][H]) ⇌ CCC(O)COC(C)=O: -0.690 | -0.309
CCC(=O)COC(C)=O + hydroxylamine (NO) ⇌ CCC(COC(C)=O)=NO + water (O): -0.421 | -0.341
Oc1c[nH]c(Br)n1 + hydrogen chloride (Cl) ⇌ Oc1c[nH]c(Cl)n1 + hydrogen bromide (Br): 0.032 | 0.032
Oc1c[nH]c(Br)n1 + chlorine (ClCl) ⇌ Oc1nc(Br)[nH]c1Cl + hydrogen chloride (Cl): -1.061 | -1.050
Oc1c[nH]c(Br)n1 + nitric acid (O[N+](=O)[O-]) ⇌ O=[N+]([O-])c1[nH]c(Br)nc1O + water (O): -1.311 | -1.230
CC(C)(C)C=S + chlorine (ClCl) ⇌ CC(C)(C=S)CCl + hydrogen chloride (Cl): -1.210 | -1.187
CC(C)(C)C=S + methane (C) ⇌ ethane (CC) + CC(C)C=S: 0.230 | 0.165
CC(C)(C)C=S + methane (C) ⇌ isobutane (CC(C)C) + CC=S: 0.213 | 0.139